**Conformers (calculated, gas phase, atoms numbered as in the SMILES, hydrogens last, machine-learned potential, ±0.4 kJ/mol)**

**C=Cc1ccnc(-c2ccccc2)n1**

conformer,shape,relative energy (kJ/mol)
1,C1-C2-C3-C4 -179°; N6-C7-C8-C9 0°,0.00
2,C1-C2-C3-C4 -3°; N6-C7-C8-C9 -1°,2.72

**CC(=O)N[C@H]1[C@H](Cl)c2cc(NN)c(C(F)F)cc2[C@H]1CCO**

conformer,shape,relative energy (kJ/mol)
1,C1-C2-N4-C5 -169°; C2-N4-C5-C6 179°; C9-C10-N11-N12 9°; C10-N11-N12-H31 -147°; C10-C13-C14-F15 -178°,0.00
2,C1-C2-N4-C5 -174°; C2-N4-C5-C6 172°; C9-C10-N11-N12 -19°; C10-N11-N12-H31 -39°; C10-C13-C14-F15 -56°,4.15
3,C1-C2-N4-C5 -173°; C2-N4-C5-C6 177°; C9-C10-N11-N12 -7°; C10-N11-N12-H31 -94°; C10-C13-C14-F15 -64°,4.17
4,C1-C2-N4-C5 -31°; C2-N4-C5-C6 156°; C9-C10-N11-N12 -12°; C10-N11-N12-H31 -40°; C10-C13-C14-F15 177°; hydrogen bond N4-H···O22 2.02 Å; hydrogen bond O22-H···O3 1.99 Å,4.36
5,C1-C2-N4-C5 -173°; C2-N4-C5-C6 172°; C9-C10-N11-N12 -106°; C10-N11-N12-H31 -88°; C10-C13-C14-F15 152°,11.24